Relaxed molecules: calculated positions (Å); atoms in no particular order

atom x y z
C1 -1.709 0.678 0.077
H2 0.198 -1.755 1.244
C3 0.578 0.326 0.649
C4 -1.648 -0.726 0.613
H5 -2.591 1.154 -0.322
H6 -0.400 -0.537 2.370
H7 0.891 1.090 -2.082
H8 2.351 -0.760 -0.051
H9 2.420 0.115 -2.386
H10 -2.460 -0.946 1.306
O11 0.816 -0.949 -1.482
H12 -1.703 -1.447 -0.203
C13 1.521 0.257 -1.799
F14 -0.177 2.450 -0.309
C15 -0.499 1.220 0.120
C16 -0.273 -0.777 1.316
C17 1.474 -0.244 -0.427
H18 1.211 0.851 1.368

Bonds of each atom but hydrogen, with their lengths:
C1: C4 1.504, H5 1.079, C15 1.327
C3: C15 1.496, C16 1.545, C17 1.512, H18 1.092
C4: C1 1.504, H10 1.090, H12 1.090, C16 1.545
O11: C13 1.432, C17 1.429
C13: H7 1.082, H9 1.083, O11 1.432, C17 1.461
F14: C15 1.342
C15: C1 1.327, C3 1.496, F14 1.342
C16: H2 1.088, C3 1.545, C4 1.545, H6 1.088
C17: C3 1.512, H8 1.085, O11 1.429, C13 1.461

Double bond: C1=C15

SMILES: FC1=CCC[C@H]1[C@@H]1CO1

Atoms in the order of the SMILES: F14, C15, C1, C4, C16, C3, C17, C13, O11

atom x y z
H1 -2.647 1.065 -0.123
C2 -1.654 0.633 -0.099
H3 0.988 1.139 -0.575
H4 -2.256 -0.850 -1.421
C5 -0.333 -2.825 -1.027
C6 1.540 2.172 1.222
C7 0.914 -2.809 -1.934
H8 -2.143 1.754 2.287
C9 -1.432 -0.476 -0.821
C10 1.116 2.682 2.442
H11 0.456 -1.068 -0.019
C12 -0.682 1.327 0.760
H13 0.023 -1.144 -3.043
H14 1.795 3.206 3.099
H15 -1.230 -3.066 -1.599
C16 -0.214 2.520 2.803
H17 -0.313 -3.429 -0.124
C18 -1.113 1.861 1.978
C19 0.657 -1.307 -2.172
Cl20 -0.767 3.160 4.315
H21 2.568 2.307 0.917
C22 -0.190 -1.290 -0.869
H23 1.825 -2.967 -1.358
C24 0.654 1.503 0.386
H25 1.512 -0.634 -2.223
H26 0.923 -3.466 -2.801

Bonds of each atom but hydrogen, with their lengths:
C2: H1 1.083, C9 1.342, C12 1.471
C5: C7 1.542, H15 1.091, H17 1.087, C22 1.550
C6: C10 1.389, H21 1.081, C24 1.390
C7: C5 1.542, C19 1.542, H23 1.089, H26 1.088
C9: C2 1.342, H4 1.086, C22 1.486
C10: C6 1.389, H14 1.080, C16 1.388
C12: C2 1.471, C18 1.398, C24 1.398
C16: C10 1.388, C18 1.387, Cl20 1.732
C18: H8 1.081, C12 1.398, C16 1.387
C19: C7 1.542, H13 1.090, C22 1.554, H25 1.089
Cl20: C16 1.732
C22: C5 1.550, C9 1.486, H11 1.090, C19 1.554
C24: H3 1.081, C6 1.390, C12 1.398

Double bond: C2=C9
Aromatic bonds: C6:C10, C6:C24, C10:C16, C12:C18, C12:C24, C16:C18

SMILES: Clc1cccc(/C=C\C2CCC2)c1

Atoms in the order of the SMILES: Cl20, C16, C10, C6, C24, C12, C2, C9, C22, C19, C7, C5, C18

atom x y z
H1 -3.951 1.047 -0.531
H2 2.390 0.683 3.229
P3 -0.782 -0.124 -1.358
C4 1.263 1.637 1.676
C5 1.540 -0.764 1.895
O6 0.010 0.625 -2.497
H7 1.462 2.633 2.045
H8 -1.395 1.091 -3.952
H9 0.531 -1.925 0.386
C10 2.130 -1.946 2.609
O11 -1.103 -1.532 -1.590
H12 1.580 -2.857 2.377
H13 0.067 2.313 0.022
H14 3.167 -2.100 2.309
C15 0.481 1.461 0.542
H16 0.295 0.920 -4.483
C17 -0.479 0.514 -3.842
H18 -2.822 0.363 0.660
H19 -0.661 -0.530 -4.088
O20 -2.055 0.818 -1.216
H21 2.116 -1.801 3.688
C22 0.751 -0.933 0.759
C23 1.786 0.534 2.342
C24 -3.128 0.356 -0.387
H25 -3.421 -0.650 -0.678
C26 0.228 0.168 0.081

Bonds of each atom but hydrogen, with their lengths:
P3: O6 1.577, O11 1.463, O20 1.590, C26 1.782
C4: H7 1.081, C15 1.389, C23 1.391
C5: C10 1.502, C22 1.393, C23 1.395
O6: P3 1.577, C17 1.435
C10: C5 1.502, H12 1.089, H14 1.090, H21 1.089
O11: P3 1.463
C15: C4 1.389, H13 1.081, C26 1.396
C17: O6 1.435, H8 1.088, H16 1.084, H19 1.088
O20: P3 1.590, C24 1.432
C22: C5 1.393, H9 1.082, C26 1.395
C23: H2 1.083, C4 1.391, C5 1.395
C24: H1 1.084, H18 1.091, O20 1.432, H25 1.087
C26: P3 1.782, C15 1.396, C22 1.395

Double bond: P3=O11
Aromatic bonds: C4:C15, C4:C23, C5:C22, C5:C23, C15:C26, C22:C26

SMILES: COP(=O)(OC)c1cccc(C)c1

Atoms in the order of the SMILES: C24, O20, P3, O11, O6, C17, C26, C15, C4, C23, C5, C10, C22

atom x y z
C1 -2.397 0.214 0.412
C2 2.251 0.682 -1.545
C3 0.264 -0.138 -0.337
H4 3.614 -0.648 0.371
H5 0.292 1.990 -0.629
C6 -0.516 -1.234 0.028
H7 1.813 -1.309 -1.207
H8 -2.064 2.302 0.045
N9 -4.871 0.535 1.115
C10 -1.840 -1.066 0.401
H11 -2.447 -1.916 0.680
C12 2.573 -0.445 0.612
C13 1.725 -0.366 -0.665
C14 -1.625 1.315 0.042
H15 2.515 0.495 1.158
C16 -3.766 0.394 0.799
N17 2.676 1.528 -2.211
H18 2.193 -1.241 1.250
C19 -0.300 1.135 -0.331
H20 -0.088 -2.227 0.017

Bonds of each atom but hydrogen, with their lengths:
C1: C10 1.396, C14 1.395, C16 1.434
C2: C13 1.466, N17 1.158
C3: C6 1.394, C13 1.515, C19 1.392
C6: C3 1.394, C10 1.386, H20 1.081
N9: C16 1.158
C10: C1 1.396, C6 1.386, H11 1.081
C12: H4 1.088, C13 1.535, H15 1.089, H18 1.089
C13: C2 1.466, C3 1.515, H7 1.091, C12 1.535
C14: C1 1.395, H8 1.080, C19 1.388
C16: C1 1.434, N9 1.158
N17: C2 1.158
C19: C3 1.392, H5 1.082, C14 1.388

Triple bonds: C2#N17, N9#C16
Aromatic bonds: C1:C10, C1:C14, C3:C6, C3:C19, C6:C10, C14:C19

SMILES: C[C@H](C#N)c1ccc(C#N)cc1

Atoms in the order of the SMILES: C12, C13, C2, N17, C3, C6, C10, C1, C16, N9, C14, C19